# Computed isomers (isolated molecules, 298.15 K)

## C9H9ClO2 (±0.02 eV)

{"isomer": "O=C(O)Cc1ccc(CCl)cc1", "relative_enthalpy_ev": 0.000}
{"isomer": "O=C(CCCl)Oc1ccccc1", "relative_enthalpy_ev": 0.468}
{"isomer": "OC(O)/C=C/c1ccc(Cl)cc1", "relative_enthalpy_ev": 1.077}
{"isomer": "Cc1cccc(C(=O)OCCl)c1", "relative_enthalpy_ev": 0.359}
{"isomer": "OOC/C=C/c1ccc(Cl)cc1", "relative_enthalpy_ev": 3.889}
{"isomer": "O[C@@H](Cl)/C=C\\Oc1ccccc1", "relative_enthalpy_ev": 1.661}
{"isomer": "O=C(O)[C@@H](CCl)c1ccccc1", "relative_enthalpy_ev": 0.004}
{"isomer": "COc1cccc(C(=O)CCl)c1", "relative_enthalpy_ev": 1.197}
{"isomer": "O=C[C@@H](Cl)COc1ccccc1", "relative_enthalpy_ev": 1.467}
{"isomer": "O=COCCc1ccc(Cl)cc1", "relative_enthalpy_ev": 0.564}
{"isomer": "O=C(CCl)c1cccc(CO)c1", "relative_enthalpy_ev": 0.960}
{"isomer": "O=C(CCO)c1cccc(Cl)c1", "relative_enthalpy_ev": 0.736}

## C6H13NO2S (±0.009 eV)

{"isomer": "CO/C(CSC)=N\\CCO", "relative_enthalpy_ev": 0.114}
{"isomer": "CO/C(CSC)=N/CCO", "relative_enthalpy_ev": 0.000}